Calculated deprotonation enthalpies (gas phase, 298.15 K, machine-learned potential, ±0.5 kcal/mol):

CN(C#N)c1nn[nH]n1

| ion formed | atom | deprotonation enthalpy (kcal/mol) |
| --- | --- | --- |
| CN(C#N)c1nn[n-]n1 | N | 321.5 |

CC(=O)C1CCCCC1Cl

| ion formed | atom | deprotonation enthalpy (kcal/mol) |
| --- | --- | --- |
| [CH2-]C(=O)C1CCCCC1Cl | C | 361.4 |

CC(CC(=O)O)CC1CC1

| ion formed | atom | deprotonation enthalpy (kcal/mol) |
| --- | --- | --- |
| CC(CC(=O)[O-])CC1CC1 | O | 344.0 |
| CC([CH-]C(=O)O)CC1CC1 | C | 367.1 |

CSCC=Cc1cccc(CN)c1

| ion formed | atom | deprotonation enthalpy (kcal/mol) |
| --- | --- | --- |
| CSCC=Cc1cccc(C[NH-])c1 | N | 386.5 |

C=CC1CCNC2SCCCNCC12

| ion formed | atom | deprotonation enthalpy (kcal/mol) |
| --- | --- | --- |
| C=CC1CCNC2SCCC[N-]CC12 | N | 385.5 |

CC(=O)c1cccc(-c2ccccc2)c1

| ion formed | atom | deprotonation enthalpy (kcal/mol) |
| --- | --- | --- |
| [CH2-]C(=O)c1cccc(-c2ccccc2)c1 | C | 360.6 |

C=CC1CCCC(C#N)O1

| ion formed | atom | deprotonation enthalpy (kcal/mol) |
| --- | --- | --- |
| C=CC1CCC[C-](C#N)O1 | C | 373.4 |